Calculated reaction enthalpies from bond strengths (isolated molecules, 298.15 K, bond dissociation enthalpies in kcal/mol, machine-learned potential, ±0.6 kcal/mol):

COc1ccc2ccc(CN)nc2c1 + CCl → CN + COc1ccc2ccc(CCl)nc2c1; broken N-C in COc1ccc2ccc(CN)nc2c1 74.8, C-Cl in CCl 83.6; formed N-C in CN 84.2, C-Cl in COc1ccc2ccc(CCl)nc2c1 72.2; ΔH 158.4 - 156.4 = 2.0 kcal/mol